**Reaction enthalpies from bond strengths (computed, isolated molecules, 298.15 K, bond dissociation enthalpies in kJ/mol, machine-learned potential, ±1.9 kJ/mol)**

CC(CBr)CCN + S (hydrogen sulfide) -> NCCS + CCCBr; broken C-C in CC(CBr)CCN 358.6, S-H in S (hydrogen sulfide) 380.5; formed C-S in NCCS 317.5, C-H in CCCBr 400.2; ΔH 739.1 - 717.7 = 21.4 kJ/mol